Computed isomers (gas phase, 298.15 K, machine-learned potential, ±1.1 kJ/mol):

**C14H15NO2**

isomer: enthalpy above the lowest of these (kJ/mol)
- CC(C)COC(=O)/C=C/c1ccc(C#N)cc1: 0.0
- CC(C)COC(=O)/C=C\c1ccc(C#N)cc1: 16.3

**C13H22N2O2**

- O=C(O[C@@H]1CCCN1)[C@H]1CCC[C@@H]2CCN[C@@H]21: 0.0
- O=C(O[C@@H]1CCCN1)[C@H]1CCC[C@H]2CCN[C@@H]21: 1.2
- O=C(O[C@@H]1CCCN1)[C@@H]1CCC[C@H]2CCN[C@@H]21: 4.0
- O=C(O[C@@H]1CCCN1)[C@H]1CCC[C@@H]2CCN[C@H]21: 9.7